Electron affinities of radicals, calculated (gas phase, 298.15 K, from a machine-learned potential, ±0.02 eV)

radical                   anion                      electron affinity (eV)
O=C([CH]C1CO1)CC(O)C1CC1  O=C([CH-]C1CO1)CC(O)C1CC1  2.571
O=C([CH]C(O)C1CC1)CC1CO1  O=C([CH-]C(O)C1CC1)CC1CO1  2.464
[O]C(CC(=O)CC1CO1)C1CC1   O=C(CC1CO1)CC([O-])C1CC1   2.686